# Calculated bond dissociation enthalpies (isolated molecules, 298.15 K, machine-learned potential, ±2 kJ/mol)

## C#CC1COC(Br)C1

{"bond": "C-Br", "radicals_formed": "C#CC1C[CH]OC1 + bromine atom, [Br]", "bond_dissociation_enthalpy_kj_per_mol": 289}
{"bond": "C-H", "radicals_formed": "C#C[C]1COC(Br)C1 + hydrogen atom, [H]", "bond_dissociation_enthalpy_kj_per_mol": 363}
{"bond": "C-H", "radicals_formed": "C#CC1[CH]OC(Br)C1 + hydrogen atom, [H]", "bond_dissociation_enthalpy_kj_per_mol": 405}
{"bond": "C-H", "radicals_formed": "C#CC1CO[C](Br)C1 + hydrogen atom, [H]", "bond_dissociation_enthalpy_kj_per_mol": 406}
{"bond": "C-H", "radicals_formed": "C#CC1[CH]C(Br)OC1 + hydrogen atom, [H]", "bond_dissociation_enthalpy_kj_per_mol": 407}
{"bond": "C-C", "radicals_formed": "[C]#C + BrC1C[CH]CO1", "bond_dissociation_enthalpy_kj_per_mol": 512}
{"bond": "C-H", "radicals_formed": "[C]#CC1COC(Br)C1 + hydrogen atom, [H]", "bond_dissociation_enthalpy_kj_per_mol": 559}

## C#CC1COC(C#N)C1

{"bond": "C-H", "radicals_formed": "C#CC1CO[C](C#N)C1 + hydrogen atom, [H]", "bond_dissociation_enthalpy_kj_per_mol": 356}
{"bond": "C-H", "radicals_formed": "C#C[C]1COC(C#N)C1 + hydrogen atom, [H]", "bond_dissociation_enthalpy_kj_per_mol": 362}
{"bond": "C-H", "radicals_formed": "C#CC1[CH]OC(C#N)C1 + hydrogen atom, [H]", "bond_dissociation_enthalpy_kj_per_mol": 402}
{"bond": "C-H", "radicals_formed": "C#CC1[CH]C(C#N)OC1 + hydrogen atom, [H]", "bond_dissociation_enthalpy_kj_per_mol": 420}
{"bond": "C-C", "radicals_formed": "C#CC1C[CH]OC1 + [C]#N", "bond_dissociation_enthalpy_kj_per_mol": 468}
{"bond": "C-C", "radicals_formed": "[C]#C + N#CC1C[CH]CO1", "bond_dissociation_enthalpy_kj_per_mol": 511}
{"bond": "C-H", "radicals_formed": "[C]#CC1COC(C#N)C1 + hydrogen atom, [H]", "bond_dissociation_enthalpy_kj_per_mol": 560}

## C#CC1COC(C(=O)O)C1

{"bond": "C-H", "radicals_formed": "C#CC1CO[C](C(=O)O)C1 + hydrogen atom, [H]", "bond_dissociation_enthalpy_kj_per_mol": 358}
{"bond": "C-C", "radicals_formed": "C#CC1C[CH]OC1 + O=[C]O", "bond_dissociation_enthalpy_kj_per_mol": 362}
{"bond": "C-H", "radicals_formed": "C#C[C]1COC(C(=O)O)C1 + hydrogen atom, [H]", "bond_dissociation_enthalpy_kj_per_mol": 367}
{"bond": "C-H", "radicals_formed": "C#CC1[CH]OC(C(=O)O)C1 + hydrogen atom, [H]", "bond_dissociation_enthalpy_kj_per_mol": 404}
{"bond": "C-H", "radicals_formed": "C#CC1[CH]C(C(=O)O)OC1 + hydrogen atom, [H]", "bond_dissociation_enthalpy_kj_per_mol": 421}
{"bond": "C-O", "radicals_formed": "C#CC1COC([C]=O)C1 + hydroxyl radical, [OH]", "bond_dissociation_enthalpy_kj_per_mol": 459}
{"bond": "O-H", "radicals_formed": "C#CC1COC(C([O])=O)C1 + hydrogen atom, [H]", "bond_dissociation_enthalpy_kj_per_mol": 464}
{"bond": "C-C", "radicals_formed": "[C]#C + O=C(O)C1C[CH]CO1", "bond_dissociation_enthalpy_kj_per_mol": 515}
{"bond": "C-H", "radicals_formed": "[C]#CC1COC(C(=O)O)C1 + hydrogen atom, [H]", "bond_dissociation_enthalpy_kj_per_mol": 560}

## C#CC1COC(C(=O)OC)C1

{"bond": "C-H", "radicals_formed": "C#CC1CO[C](C(=O)OC)C1 + hydrogen atom, [H]", "bond_dissociation_enthalpy_kj_per_mol": 353}
{"bond": "C-C", "radicals_formed": "C#CC1C[CH]OC1 + CO[C]=O", "bond_dissociation_enthalpy_kj_per_mol": 362}
{"bond": "C-H", "radicals_formed": "C#C[C]1COC(C(=O)OC)C1 + hydrogen atom, [H]", "bond_dissociation_enthalpy_kj_per_mol": 362}
{"bond": "C-O", "radicals_formed": "C#CC1COC(C([O])=O)C1 + methyl radical, [CH3]", "bond_dissociation_enthalpy_kj_per_mol": 369}
{"bond": "C-H", "radicals_formed": "C#CC1[CH]OC(C(=O)OC)C1 + hydrogen atom, [H]", "bond_dissociation_enthalpy_kj_per_mol": 400}
{"bond": "C-H", "radicals_formed": "C#CC1[CH]C(C(=O)OC)OC1 + hydrogen atom, [H]", "bond_dissociation_enthalpy_kj_per_mol": 416}
{"bond": "C-O", "radicals_formed": "C#CC1COC([C]=O)C1 + methoxy radical, C[O]", "bond_dissociation_enthalpy_kj_per_mol": 418}
{"bond": "C-H", "radicals_formed": "C#CC1COC(C(=O)O[CH2])C1 + hydrogen atom, [H]", "bond_dissociation_enthalpy_kj_per_mol": 418}
{"bond": "C-C", "radicals_formed": "[C]#C + COC(=O)C1C[CH]CO1", "bond_dissociation_enthalpy_kj_per_mol": 513}
{"bond": "C-H", "radicals_formed": "[C]#CC1COC(C(=O)OC)C1 + hydrogen atom, [H]", "bond_dissociation_enthalpy_kj_per_mol": 559}

## C#CC1COC(C(C)=O)C1

{"bond": "C-C", "radicals_formed": "C#CC1C[CH]OC1 + acetyl radical, C[C]=O", "bond_dissociation_enthalpy_kj_per_mol": 327}
{"bond": "C-H", "radicals_formed": "C#CC1CO[C](C(C)=O)C1 + hydrogen atom, [H]", "bond_dissociation_enthalpy_kj_per_mol": 337}
{"bond": "C-C", "radicals_formed": "C#CC1COC([C]=O)C1 + methyl radical, [CH3]", "bond_dissociation_enthalpy_kj_per_mol": 359}
{"bond": "C-H", "radicals_formed": "C#C[C]1COC(C(C)=O)C1 + hydrogen atom, [H]", "bond_dissociation_enthalpy_kj_per_mol": 365}
{"bond": "C-H", "radicals_formed": "C#CC1[CH]OC(C(C)=O)C1 + hydrogen atom, [H]", "bond_dissociation_enthalpy_kj_per_mol": 397}
{"bond": "C-H", "radicals_formed": "C#CC1COC(C([CH2])=O)C1 + hydrogen atom, [H]", "bond_dissociation_enthalpy_kj_per_mol": 401}
{"bond": "C-H", "radicals_formed": "C#CC1[CH]C(C(C)=O)OC1 + hydrogen atom, [H]", "bond_dissociation_enthalpy_kj_per_mol": 415}
{"bond": "C-C", "radicals_formed": "[C]#C + CC(=O)C1C[CH]CO1", "bond_dissociation_enthalpy_kj_per_mol": 514}
{"bond": "C-H", "radicals_formed": "[C]#CC1COC(C(C)=O)C1 + hydrogen atom, [H]", "bond_dissociation_enthalpy_kj_per_mol": 559}

## C#CC1COC(C(C)C)C1

{"bond": "C-C", "radicals_formed": "C#CC1C[CH]OC1 + isopropyl radical, C[CH]C", "bond_dissociation_enthalpy_kj_per_mol": 354}
{"bond": "C-H", "radicals_formed": "C#C[C]1COC(C(C)C)C1 + hydrogen atom, [H]", "bond_dissociation_enthalpy_kj_per_mol": 360}
{"bond": "C-C", "radicals_formed": "C#CC1COC([CH]C)C1 + methyl radical, [CH3]", "bond_dissociation_enthalpy_kj_per_mol": 375}
{"bond": "C-H", "radicals_formed": "C#CC1CO[C](C(C)C)C1 + hydrogen atom, [H]", "bond_dissociation_enthalpy_kj_per_mol": 392}
{"bond": "C-H", "radicals_formed": "C#CC1[CH]OC(C(C)C)C1 + hydrogen atom, [H]", "bond_dissociation_enthalpy_kj_per_mol": 394}
{"bond": "C-H", "radicals_formed": "C#CC1COC([C](C)C)C1 + hydrogen atom, [H]", "bond_dissociation_enthalpy_kj_per_mol": 410}
{"bond": "C-H", "radicals_formed": "C#CC1[CH]C(C(C)C)OC1 + hydrogen atom, [H]", "bond_dissociation_enthalpy_kj_per_mol": 416}
{"bond": "C-H", "radicals_formed": "C#CC1COC(C([CH2])C)C1 + hydrogen atom, [H]", "bond_dissociation_enthalpy_kj_per_mol": 426}
{"bond": "C-C", "radicals_formed": "[C]#C + CC(C)C1C[CH]CO1", "bond_dissociation_enthalpy_kj_per_mol": 513}
{"bond": "C-H", "radicals_formed": "[C]#CC1COC(C(C)C)C1 + hydrogen atom, [H]", "bond_dissociation_enthalpy_kj_per_mol": 558}

## C#CC1COC(C(F)(F)F)C1

{"bond": "C-H", "radicals_formed": "C#C[C]1COC(C(F)(F)F)C1 + hydrogen atom, [H]", "bond_dissociation_enthalpy_kj_per_mol": 365}
{"bond": "C-C", "radicals_formed": "C#CC1C[CH]OC1 + F[C](F)F", "bond_dissociation_enthalpy_kj_per_mol": 395}
{"bond": "C-H", "radicals_formed": "C#CC1CO[C](C(F)(F)F)C1 + hydrogen atom, [H]", "bond_dissociation_enthalpy_kj_per_mol": 398}
{"bond": "C-H", "radicals_formed": "C#CC1[CH]OC(C(F)(F)F)C1 + hydrogen atom, [H]", "bond_dissociation_enthalpy_kj_per_mol": 403}
{"bond": "C-H", "radicals_formed": "C#CC1[CH]C(C(F)(F)F)OC1 + hydrogen atom, [H]", "bond_dissociation_enthalpy_kj_per_mol": 420}
{"bond": "C-C", "radicals_formed": "[C]#C + FC(F)(F)C1C[CH]CO1", "bond_dissociation_enthalpy_kj_per_mol": 514}
{"bond": "C-F", "radicals_formed": "C#CC1COC([C](F)F)C1 + fluorine atom, [F]", "bond_dissociation_enthalpy_kj_per_mol": 534}
{"bond": "C-H", "radicals_formed": "[C]#CC1COC(C(F)(F)F)C1 + hydrogen atom, [H]", "bond_dissociation_enthalpy_kj_per_mol": 559}

## C#CC1COC(C)C1

{"bond": "C-H", "radicals_formed": "C#C[C]1COC(C)C1 + hydrogen atom, [H]", "bond_dissociation_enthalpy_kj_per_mol": 360}
{"bond": "C-C", "radicals_formed": "C#CC1C[CH]OC1 + methyl radical, [CH3]", "bond_dissociation_enthalpy_kj_per_mol": 361}
{"bond": "C-H", "radicals_formed": "C#CC1CO[C](C)C1 + hydrogen atom, [H]", "bond_dissociation_enthalpy_kj_per_mol": 389}
{"bond": "C-H", "radicals_formed": "C#CC1[CH]OC(C)C1 + hydrogen atom, [H]", "bond_dissociation_enthalpy_kj_per_mol": 394}
{"bond": "C-H", "radicals_formed": "C#CC1[CH]C(C)OC1 + hydrogen atom, [H]", "bond_dissociation_enthalpy_kj_per_mol": 415}
{"bond": "C-H", "radicals_formed": "C#CC1COC([CH2])C1 + hydrogen atom, [H]", "bond_dissociation_enthalpy_kj_per_mol": 430}
{"bond": "C-C", "radicals_formed": "[C]#C + CC1C[CH]CO1", "bond_dissociation_enthalpy_kj_per_mol": 513}
{"bond": "C-H", "radicals_formed": "[C]#CC1COC(C)C1 + hydrogen atom, [H]", "bond_dissociation_enthalpy_kj_per_mol": 558}